**Conformers (computed, gas phase, atoms numbered as in the SMILES, hydrogens last, machine-learned potential, ±0.4 kJ/mol)**

CC#C/C(C)=C\Cc1ccccc1:

| conformer | shape | relative energy (kJ/mol) |
| --- | --- | --- |
| 1 | C4-C6-C7-C8 -109°; C6-C7-C8-C9 64° | 0.00 |
| 2 | C4-C6-C7-C8 108°; C6-C7-C8-C9 113° | 0.00 |
| 3 | C4-C6-C7-C8 110°; C6-C7-C8-C9 -66° | 0.01 |
| 4 | C4-C6-C7-C8 -108°; C6-C7-C8-C9 -112° | 0.04 |
| 5 | C4-C6-C7-C8 -108°; C6-C7-C8-C9 -113° | 0.07 |

CO[C@H]1C[C@H](NC(=O)Nc2ncn[nH]2)O[C@H]1O[C@H](C)S(N)(=O)=O:

| conformer | shape | relative energy (kJ/mol) |
| --- | --- | --- |
| 1 | C1-O2-C3-C4 180°; C4-C5-N6-C7 177°; C5-N6-C7-O8 -8°; N6-C7-N9-C10 179°; C7-N9-C10-N11 -180°; hydrogen bond N14-H···O8 2.13 Å; hydrogen bond N21-H···O8 2.10 Å | 0.00 |
| 2 | C1-O2-C3-C4 74°; C4-C5-N6-C7 171°; C5-N6-C7-O8 -12°; N6-C7-N9-C10 -180°; C7-N9-C10-N11 -179°; hydrogen bond N14-H···O8 2.14 Å; hydrogen bond N21-H···O8 2.19 Å | 6.44 |
| 3 | C1-O2-C3-C4 177°; C4-C5-N6-C7 -51°; C5-N6-C7-O8 6°; N6-C7-N9-C10 4°; C7-N9-C10-N11 0°; hydrogen bond N6-H···N11 1.94 Å; hydrogen bond N21-H···O15 1.96 Å | 6.77 |
| 4 | C1-O2-C3-C4 71°; C4-C5-N6-C7 155°; C5-N6-C7-O8 -15°; N6-C7-N9-C10 177°; C7-N9-C10-N11 -177°; hydrogen bond N14-H···O8 2.12 Å | 13.10 |
| 5 | C1-O2-C3-C4 71°; C4-C5-N6-C7 83°; C5-N6-C7-O8 -13°; N6-C7-N9-C10 177°; C7-N9-C10-N11 -177°; hydrogen bond N14-H···O8 2.13 Å; hydrogen bond N21-H···O15 2.20 Å | 15.95 |

CO[C@H]1C[C@H](NC(=O)Nc2ncn[nH]2)O[C@@H]1O[C@H](C)S(N)(=O)=O:

| conformer | shape | relative energy (kJ/mol) |
| --- | --- | --- |
| 1 | C1-O2-C3-C4 72°; C4-C5-N6-C7 -166°; C5-N6-C7-O8 169°; N6-C7-N9-C10 -178°; C7-N9-C10-N11 -173°; hydrogen bond N6-H···O22 2.07 Å; hydrogen bond N9-H···O15 2.22 Å; hydrogen bond N14-H···O8 2.11 Å; hydrogen bond N21-H···O8 1.94 Å | 0.00 |
| 2 | C1-O2-C3-C4 169°; C4-C5-N6-C7 162°; C5-N6-C7-O8 -17°; N6-C7-N9-C10 178°; C7-N9-C10-N11 -179°; hydrogen bond N14-H···O8 2.11 Å | 10.15 |
| 3 | C1-O2-C3-C4 80°; C4-C5-N6-C7 162°; C5-N6-C7-O8 -16°; N6-C7-N9-C10 176°; C7-N9-C10-N11 -177°; hydrogen bond N14-H···O8 2.11 Å | 17.07 |
| 4 | C1-O2-C3-C4 169°; C4-C5-N6-C7 90°; C5-N6-C7-O8 8°; N6-C7-N9-C10 180°; C7-N9-C10-N11 -178°; hydrogen bond N6-H···O17 2.28 Å; hydrogen bond N14-H···O8 2.11 Å | 21.20 |

CC(=O)C/C=C/N=[N+]=[N-]:

| conformer | shape | relative energy (kJ/mol) |
| --- | --- | --- |
| 1 | C1-C2-C4-C5 170°; C2-C4-C5-C6 -128°; C5-C6-N7-N8 -179° | 0.00 |
| 2 | C1-C2-C4-C5 177°; C2-C4-C5-C6 -126°; C5-C6-N7-N8 -179° | 0.14 |
| 3 | C1-C2-C4-C5 -81°; C2-C4-C5-C6 116°; C5-C6-N7-N8 -178° | 0.31 |
| 4 | C1-C2-C4-C5 71°; C2-C4-C5-C6 107°; C5-C6-N7-N8 -178° | 1.59 |